## Computed conformers (isolated molecules, atoms numbered as in the SMILES, hydrogens last, ±0.004 eV)

### N#CC[C@H]1C=CCC[C@H]1C=O

conformer,shape,relative energy (eV)
1,C2-C3-C4-C5 56°; C8-C9-C10-O11 138°,0.000
2,C2-C3-C4-C5 -62°; C8-C9-C10-O11 144°,0.001
3,C2-C3-C4-C5 58°; C8-C9-C10-O11 3°,0.009
4,C2-C3-C4-C5 158°; C8-C9-C10-O11 4°,0.044
5,C2-C3-C4-C5 67°; C8-C9-C10-O11 -14°,0.072

### C=COc1ccccc1

conformer,shape,relative energy (eV)
1,C1-C2-O3-C4 153°; C2-O3-C4-C5 -29°,0.000
2,C1-C2-O3-C4 0°; C2-O3-C4-C5 -91°,0.015

### OCCc1nc(/C=N/O)c[nH]1

conformer,shape,relative energy (eV)
1,H12-O1-C2-C3 -59°; O1-C2-C3-C4 64°; C2-C3-C4-N5 -24°; N5-C6-C7-N8 178°; C7-N8-O9-H18 180°; hydrogen bond O1-H···N5 2.05 Å,0.000
2,H12-O1-C2-C3 -180°; O1-C2-C3-C4 65°; C2-C3-C4-N5 133°; N5-C6-C7-N8 -179°; C7-N8-O9-H18 -180°; hydrogen bond N11-H···O1 2.18 Å,0.024
3,H12-O1-C2-C3 61°; O1-C2-C3-C4 -64°; C2-C3-C4-N5 22°; N5-C6-C7-N8 1°; C7-N8-O9-H18 -179°; hydrogen bond O1-H···N5 2.05 Å,0.060
4,H12-O1-C2-C3 -76°; O1-C2-C3-C4 60°; C2-C3-C4-N5 76°; N5-C6-C7-N8 179°; C7-N8-O9-H18 180°,0.099

### NS(=O)(=O)[C@]1(Cl)CCSC1

conformer,shape,relative energy (eV)
1,H11-N1-S2-O3 -11°; N1-S2-C5-Cl6 -61°,0.000
2,H11-N1-S2-O3 15°; N1-S2-C5-Cl6 58°,0.005
3,H11-N1-S2-O3 -18°; N1-S2-C5-Cl6 -57°,0.095
4,H11-N1-S2-O3 15°; N1-S2-C5-Cl6 58°,0.114
5,H11-N1-S2-O3 -157°; N1-S2-C5-Cl6 163°,0.166

### O=C(O)[C@H]1CCS[C@H](/C=N/O)C1

conformer,shape,relative energy (eV)
1,O1-C2-O3-H13 0°; O1-C2-C4-C5 -112°; S7-C8-C9-N10 -121°; C9-N10-O11-H21 180°; C2 on C4 equatorial; C9 on C8 axial,0.000
2,O1-C2-O3-H13 -1°; O1-C2-C4-C5 -10°; S7-C8-C9-N10 -125°; C9-N10-O11-H21 179°; C2 on C4 equatorial; C9 on C8 axial,0.011
3,O1-C2-O3-H13 0°; O1-C2-C4-C5 -124°; S7-C8-C9-N10 -120°; C9-N10-O11-H21 180°; C2 on C4 axial; C9 on C8 equatorial,0.046
4,O1-C2-O3-H13 0°; O1-C2-C4-C5 96°; S7-C8-C9-N10 -124°; C9-N10-O11-H21 -180°; C2 on C4 equatorial; C9 on C8 axial,0.046
5,O1-C2-O3-H13 -1°; O1-C2-C4-C5 -17°; S7-C8-C9-N10 124°; C9-N10-O11-H21 180°; C2 on C4 equatorial; C9 on C8 axial,0.076

### O=C(O)[C@H]1CCS[C@@H](/C=N/O)C1

conformer,shape,relative energy (eV)
1,O1-C2-O3-H13 1°; O1-C2-C4-C5 -108°; S7-C8-C9-N10 -118°; C9-N10-O11-H21 -180°; C2 on C4 equatorial; C9 on C8 equatorial,0.000
2,O1-C2-O3-H13 -1°; O1-C2-C4-C5 -17°; S7-C8-C9-N10 -120°; C9-N10-O11-H21 -179°; C2 on C4 equatorial; C9 on C8 equatorial,0.003
3,O1-C2-O3-H13 -1°; O1-C2-C4-C5 -17°; S7-C8-C9-N10 119°; C9-N10-O11-H21 179°; C2 on C4 equatorial; C9 on C8 equatorial,0.008
4,O1-C2-O3-H13 1°; O1-C2-C4-C5 -106°; S7-C8-C9-N10 121°; C9-N10-O11-H21 180°; C2 on C4 equatorial; C9 on C8 equatorial,0.018
5,O1-C2-O3-H13 0°; O1-C2-C4-C5 100°; S7-C8-C9-N10 -118°; C9-N10-O11-H21 -179°; C2 on C4 equatorial; C9 on C8 equatorial,0.033